**Vibrations of CC(=O)Oc1nc(C(C)(C)C)c[nH]1, C9H14N2O2 (calculated, isolated molecules, harmonic)**

Vibrational wavenumbers, cm⁻¹: 40, 46, 68, 95, 123, 137, 217, 232, 271, 288, 289, 297, 328, 356, 378, 399, 446, 505, 576, 582, 623, 640, 687, 738, 760, 764, 846, 936, 949, 957, 965, 985, 1023, 1048, 1055, 1068, 1073, 1112, 1187, 1239, 1249, 1273, 1278, 1342, 1363, 1395, 1398, 1415, 1424, 1479, 1483, 1486, 1495, 1495, 1506, 1509, 1520, 1526, 1584, 1607, 1800, 3026, 3027, 3032, 3069, 3100, 3103, 3104, 3109, 3123, 3126, 3144, 3188, 3286, 3656
Zero-point energy: 592.4 kJ/mol
Entropy at 298.15 K (vibrations below 60 cm^-1 counted as 60): 483.7 J/(mol K)
Rotational constants (GHz): 2.236, 0.381, 0.351